## Acidities of Cc1cc(Br)nnc1CC(=O)c1cccc(C(C)(C)C)c1 (computed, isolated molecules, 298.15 K, from a machine-learned potential, ±3 kJ/mol)

ion formed	atom	deprotonation enthalpy (kJ/mol)
Cc1cc(Br)nnc1[CH-]C(=O)c1cccc(C(C)(C)C)c1	C	1419